Isomers, calculated (isolated molecules, 298.15 K, ±0.9 kJ/mol)

C5H8O3S:

isomer,ΔH relative to the lowest isomer listed (kJ/mol)
C[S@@](=O)CC(=O)/C=C/O,29.7
C[S@@](=O)CC(=O)/C=C\O,0.0

C13H24N2:

isomer,ΔH relative to the lowest isomer listed (kJ/mol)
C1CC[C@H]2CNC[C@@H]3NCC[C@@H]3C[C@H]2C1,14.0
C1CC[C@H]2CNC[C@@H]3NCC[C@H]3C[C@H]2C1,12.0
C1CC[C@@H]2C[C@@H]3CCN[C@@H]3CNC[C@H]2C1,10.1
C1CC[C@@H]2C[C@H]3CCN[C@@H]3CNC[C@H]2C1,0.0